Geometry, calculated (isolated molecules, Å, at the energy minimum):

44
C14H27N3
C 3.0026 -1.1982 0.6378
H 3.5099 2.7608 -0.4570
H 3.5617 -1.3963 1.5437
C -1.3642 1.1214 0.0041
H 0.0354 3.4712 -0.7867
H -2.1516 -4.0491 -0.5176
H 0.9016 1.4156 -1.6886
C 1.5907 2.3432 0.1208
H 3.0328 -1.3647 -1.4883
H -1.1783 -1.3410 -1.3845
H 1.6299 -0.2410 1.7805
N 2.6156 3.2340 -0.4268
H -1.7104 3.0249 0.9167
C -0.5783 -2.7169 0.1495
H 2.7304 4.0458 0.1670
C -1.0756 -3.9323 -0.6207
N -2.6743 -1.5290 0.0123
C 0.9121 -0.1490 -0.1875
H -0.8516 -3.8281 -1.6833
C -1.2531 -1.4197 -0.2905
H -3.3773 -0.2138 -1.4194
H -0.7694 -2.8470 1.2205
C -0.8705 2.3348 0.8048
H 0.4577 4.0104 0.8285
H 2.4786 0.8895 -1.1545
C 1.4756 1.1382 -0.8014
H -2.9569 0.8193 1.4181
H -0.6206 2.0033 1.8192
C 3.5313 -1.5408 -0.5474
H -3.4037 1.8017 0.0300
N 1.7590 -0.6593 0.8769
H -4.4593 -0.4694 -0.0592
H 4.4915 -2.0296 -0.5696
H 0.9756 -0.8901 -0.9906
H -0.5896 -4.8405 -0.2666
C -0.5626 -0.1605 0.2944
H 0.5027 -2.6364 0.0489
C 0.2916 3.1190 0.2162
H -0.5585 -0.2815 1.3866
H 1.8542 1.9873 1.1280
H -2.7835 -1.7195 1.0032
C -3.4134 -0.3266 -0.3319
H -1.2938 1.3473 -1.0670
C -2.8438 0.9128 0.3316
SMILES: C=CN[C@@H]1C[C@@H](N)CC[C@@H]2CCN[C@H](CC)[C@H]21